Reaction enthalpies from bond strengths (calculated, isolated molecules, 298.15 K, bond dissociation enthalpies in kcal/mol, ±0.6 kcal/mol)

CCc1cccc(CCC(=O)O)c1 + ClCl (chlorine) → CCc1cccc(CCCl)c1 + O=C(O)Cl; broken C-C in CCc1cccc(CCC(=O)O)c1 93.8, Cl-Cl in ClCl (chlorine) 57.8; formed C-Cl in CCc1cccc(CCCl)c1 85.6, C-Cl in O=C(O)Cl 84.1; ΔH 151.6 - 169.7 = -18.1 kcal/mol